**Calculated enthalpies of isomers (gas phase, 298.15 K)**

C5H9NSSi (±1.5 kJ/mol):

isomer	enthalpy above the lowest of these (kJ/mol)
N[SiH2]Cc1cccs1	0
CSc1ccc([SiH3])[nH]1	122

C10H12N4O2S (±1.1 kJ/mol):

isomer	enthalpy above the lowest of these (kJ/mol)
COC(=O)[C@H]1CNCC[C@H]1C#Cc1nnsn1	3
COC(=O)[C@H]1CNCC[C@@H]1C#Cc1nnsn1	0

C8H12O3 (±0.9 kJ/mol):

isomer	enthalpy above the lowest of these (kJ/mol)
CC(=O)O/C=C\[C@H](O)C1CC1	0
CC(=O)O/C=C/[C@H](O)C1CC1	0

C9H16N4O (±3 kJ/mol):

isomer	enthalpy above the lowest of these (kJ/mol)
CN(CNN)c1nc2c(o1)CCCC2	158
NCC1(Oc2nc[nH]n2)CCCCC1	66
c1ncn(CO[C@H]2CCCCNC2)n1	149
CCN(c1ncnn1C)[C@H]1CCOC1	145
CC(=O)N[C@H]1C[C@@H](N)[C@H](CN)[C@@H]1C#N	0
CN(C)c1cc(CO)nc(N(C)C)n1	54
CN(C)Cc1nccc(N(C)CO)n1	96
CCc1nnncc1NOC(C)(C)C	347

C7H6N8O (±3 kJ/mol):

isomer	enthalpy above the lowest of these (kJ/mol)
O=C(Nc1cnnnc1)Nc1cncnn1	82
N#C[C@H](c1cn(C(N)=O)nn1)c1cnn[nH]1	0

C13H19F3O3 (±3 kJ/mol):

isomer	enthalpy above the lowest of these (kJ/mol)
CCCO[C@]12CC[C@H]1C[C@H](OC(F)(F)F)[C@H]2C(C)=O	135
C[C@H]1CC[C@]2(COC=O)CCC[C@@H]2[C@@H]1OC(F)(F)F	0
O=C(OC1CCC1)C1(OC(F)(F)F)CCCCCC1	100

C14H16O3S (±1.2 kJ/mol):

isomer	enthalpy above the lowest of these (kJ/mol)
C=C[C@H](S/C=C/CC(=O)O)c1ccc(OC)cc1	0
C=C[C@H](S/C=C\CC(=O)O)c1ccc(OC)cc1	1

C14H13NOS2 (±1.2 kJ/mol):

isomer	enthalpy above the lowest of these (kJ/mol)
Oc1c(S)cccc1/C=N\c1csc2c1CCC2	45
Oc1c(S)cccc1/C=N/c1csc2c1CCC2	0